Distorted molecules: calculated positions (Å) and forces (eV/Å, ±0.009); atoms in the order of the SMILES, hydrogens last

## C=C(C)[C@@H](OC(C)=O)c1ccccc1

Energy above the relaxed shape: 0.44 eV

atom x y z Fx Fy Fz
C1 1.88 2.07 0.79 -0.43 0.36 0.35
C2 1.78 0.78 0.41 0.42 0.99 0.42
C3 2.90 0.08 -0.29 -0.64 0.37 -0.98
C4 0.55 -0.04 0.69 0.16 -0.40 0.25
O5 -0.36 0.72 1.48 -0.52 0.05 0.76
C6 -1.24 -0.01 2.28 0.85 1.16 -2.19
C7 -2.22 0.93 2.91 1.10 -1.31 2.07
O8 -1.21 -1.20 2.27 -0.34 -0.71 0.74
C9 -0.11 -0.49 -0.58 -0.08 -1.11 0.38
C10 -0.35 -1.86 -0.77 -0.19 1.35 -1.36
C11 -0.93 -2.26 -1.97 -1.11 0.07 -1.42
C12 -1.36 -1.32 -2.97 2.19 0.84 3.92
C13 -1.10 0.06 -2.70 -1.10 -1.84 -1.75
C14 -0.50 0.44 -1.54 0.19 -0.59 0.51
H15 2.80 2.62 0.57 -0.39 -0.22 0.10
H16 1.07 2.60 1.34 0.80 -0.62 -0.62
H17 2.54 -0.26 -1.29 0.42 0.26 0.44
H18 3.19 -0.81 0.23 0.27 -0.56 0.44
H19 3.78 0.74 -0.41 -0.37 -0.25 -0.01
H20 0.86 -0.92 1.27 -0.14 0.20 -0.24
H21 -2.81 1.43 2.20 -0.79 0.54 -1.11
H22 -2.82 0.32 3.59 0.00 0.50 -0.24
H23 -1.65 1.67 3.47 -0.26 -0.09 -0.08
H24 -0.06 -2.57 -0.05 0.17 -0.51 0.65
H25 -1.15 -3.32 -2.17 0.26 0.46 0.20
H26 -1.80 -1.62 -3.86 -0.92 -0.64 -1.73
H27 -1.42 0.76 -3.46 0.15 0.27 0.21
H28 -0.31 1.45 -1.37 0.29 1.39 0.29

## C/C=C/C=C\C=C\Oc1ccccc1

Energy above the relaxed shape: 2.18 eV

atom x y z Fx Fy Fz
C1 5.60 0.37 -1.79 0.46 0.11 -2.10
C2 4.37 1.16 -2.07 -0.27 -0.68 0.99
C3 3.18 1.01 -1.49 1.01 -3.18 3.36
C4 2.04 1.80 -1.64 -2.83 1.26 -0.93
C5 0.78 1.67 -1.09 0.89 0.09 0.24
C6 0.43 0.69 -0.06 5.60 -0.95 -2.01
C7 -0.71 0.53 0.45 -6.28 0.75 2.43
O8 -1.04 -0.35 1.50 0.59 0.81 -1.73
C9 -2.34 -0.82 1.45 3.32 -0.31 6.98
C10 -2.71 -1.27 2.84 -5.02 -0.77 -6.48
C11 -4.02 -1.80 2.90 1.90 1.56 -3.35
C12 -4.87 -1.86 1.68 -1.91 -2.21 7.87
C13 -4.42 -1.42 0.57 1.86 1.35 -3.09
C14 -3.12 -0.88 0.44 -2.21 0.10 -5.16
H15 5.44 -0.43 -1.09 0.02 -0.39 0.40
H16 6.00 -0.03 -2.77 -0.58 -0.06 0.95
H17 6.42 1.02 -1.50 0.08 0.20 0.60
H18 4.47 1.95 -2.75 0.17 1.11 -1.12
H19 3.06 0.21 -0.63 0.51 1.33 -1.88
H20 2.16 2.56 -2.40 -0.24 0.31 0.01
H21 -0.02 2.36 -1.36 0.49 -0.18 -0.06
H22 1.17 -0.07 0.23 -0.15 0.62 -0.17
H23 -1.55 1.24 0.20 0.65 -0.86 0.29
H24 -2.08 -1.09 3.58 2.58 0.48 3.25
H25 -4.41 -2.09 3.79 -1.09 -0.88 2.33
H26 -5.92 -2.25 1.94 1.63 0.57 -1.11
H27 -4.98 -1.47 -0.29 -1.19 0.02 -1.74
H28 -2.83 -0.57 -0.60 0.01 -0.21 1.24